Bond lengths and angles of C=C(C#N)c1cncc2nc(CO)ccc12 (computed, isolated molecules, atoms numbered as in the SMILES, hydrogens last):

bond,length (Å)
C1=C2,1.341
C2-C3,1.439
C3#N4,1.158
C2-C5,1.480
C5:C6,1.378
C6:N7,1.355
N7:C8,1.312
C8:C9,1.416
C9:N10,1.364
N10:C11,1.309
C11-C12,1.507
C12-O13,1.399
C11:C14,1.420
C14:C15,1.364
C15:C16,1.421
C16:C5,1.421
C16:C9,1.408
C1-H17,1.080
C1-H18,1.079
C6-H19,1.082
C8-H20,1.083
C12-H21,1.095
C12-H22,1.095
O13-H23,0.967
C14-H24,1.081
C15-H25,1.080

angle,value (degrees)
C1-C2-C3,119.0
C1-C2-C5,123.0
C3-C2-C5,118.0
C2-C3-N4,178.7
C2-C5-C6,118.9
C2-C5-C16,122.8
C6-C5-C16,118.3
C5-C6-N7,124.6
C6-N7-C8,117.4
N7-C8-C9,123.6
C8-C9-N10,118.1
C8-C9-C16,118.8
N10-C9-C16,123.1
C9-N10-C11,118.1